# Tautomeric equilibria, calculated (isolated molecules, 298.15 K, ±2 kJ/mol)

tautomer A: tautomer B | ΔH (A to B) (kJ/mol) | ΔG (A to B) (kJ/mol) | B at equilibrium (%)
- C=C(O)NCCCCS: CC(=O)NCCCCS | -103 | -100 | >99
- CC(O)=NCCCCS: CC(=O)NCCCCS | -53 | -49 | >99
- NCc1nc2c([nH]1)=CCC(=O)C=2: NCc1nc2ccc(O)cc2[nH]1 | -88 | -84 | >99
- NCC1=NC2=CCC(O)=CC2=N1: NCc1nc2ccc(O)cc2[nH]1 | -114 | -112 | >99
- NCc1nc2c([nH]1)CC(=O)C=C2: NCc1nc2ccc(O)cc2[nH]1 | -52 | -49 | >99
- NCc1nc2c([nH]1)C=CC(=O)C2: NCc1nc2ccc(O)cc2[nH]1 | -52 | -50 | >99